**Electron affinities of radicals, calculated (gas phase, 298.15 K, ±2 kJ/mol)**

radical: anion | electron affinity (kJ/mol)
- C1CC2[N]CNC2C1: C1CC2[N-]CNC2C1 | 93.6
- CC(C)C(C)[CH]C(N)=O: CC(C)C(C)[CH-]C(N)=O | 148.9
- [NH]CN1CC(F)CC1=O: [NH-]CN1CC(F)CC1=O | 149.1
- NC(=O)[CH]NC(=O)c1cccc(C2CC2)c1: NC(=O)[CH-]NC(=O)c1cccc(C2CC2)c1 | 156.6
- C=C(C)[CH]C(=O)O: C=C(C)[CH-]C(=O)O | 174.5
- COC1CCCC1C(C)(C)[CH]C=O: COC1CCCC1C(C)(C)[CH-]C=O | 184.7
- NCN1CC(F)[CH]C1=O: NCN1CC(F)[CH-]C1=O | 211.1
- CC(C)c1cc([S])cc(N(C)C)c1: CC(C)c1cc([S-])cc(N(C)C)c1 | 220.2
- C#Cc1cnccc1OC([CH2])=O: C#Cc1cnccc1OC([CH2-])=O | 249.2
- CC(C)C(C)CC([NH])=O: CC(C)C(C)CC([NH-])=O | 280.6
- [NH]C(=O)CNC(=O)c1cccc(C2CC2)c1: [NH-]C(=O)CNC(=O)c1cccc(C2CC2)c1 | 331.7
- NC(=O)C[N]C(=O)c1cccc(C2CC2)c1: NC(=O)C[N-]C(=O)c1cccc(C2CC2)c1 | 332.0
- C=C(C)CC([O])=O: C=C(C)CC(=O)[O-] | 335.6
- [C]#Cc1cnccc1OC(C)=O: [C-]#Cc1cnccc1OC(C)=O | 350.8